Reaction enthalpies from bond strengths (calculated, isolated molecules, 298.15 K, bond dissociation enthalpies in kJ/mol, ±1.9 kJ/mol):

FCc1ccn[nH]1 + N -> NF + Cc1ccn[nH]1; broken F-C in FCc1ccn[nH]1 409.4, N-H in N 448.6; formed F-N in NF 291.8, C-H in Cc1ccn[nH]1 375.3; ΔH 858.0 - 667.1 = 190.9 kJ/mol